Reaction energies, computed (isolated molecules, 298.15 K, machine-learned potential, ±0.6 kcal/mol)

{"reaction": "CC(=O)OCS(C)(=O)=O + C ⇌ CC + CS(=O)(=O)COC=O", "heat_of_reaction_kcal_per_mol": 11.0, "delta_g_kcal_per_mol": 10.7, "log10_k": -7.8}
{"reaction": "CC(=O)OCS(C)(=O)=O + ClCl ⇌ CC(=O)OC(Cl)S(C)(=O)=O + Cl", "heat_of_reaction_kcal_per_mol": -26.0, "delta_g_kcal_per_mol": -25.7, "log10_k": 18.8}
{"reaction": "CC(=O)OCS(C)(=O)=O + ClCl ⇌ CS(=O)(=O)COC(=O)CCl + Cl", "heat_of_reaction_kcal_per_mol": -22.3, "delta_g_kcal_per_mol": -21.3, "log10_k": 15.6}
{"reaction": "CC(=O)OCS(C)(=O)=O + O ⇌ CC(=O)O + CS(=O)(=O)CO", "heat_of_reaction_kcal_per_mol": -0.5, "delta_g_kcal_per_mol": -2.1, "log10_k": 1.5}
{"reaction": "C=C(C)CCN=O + C=CC=C ⇌ CC1(CCN=O)CC=CCC1", "heat_of_reaction_kcal_per_mol": -38.3, "delta_g_kcal_per_mol": -22.8, "log10_k": 16.7}
{"reaction": "C=C(C)CCN=O + ClCl ⇌ C=C(C)C(Cl)CN=O + Cl", "heat_of_reaction_kcal_per_mol": -28.9, "delta_g_kcal_per_mol": -28.4, "log10_k": 20.8}
{"reaction": "C=C(C)CCN=O + BrBr ⇌ CC(Br)(CBr)CCN=O", "heat_of_reaction_kcal_per_mol": -28.9, "delta_g_kcal_per_mol": -17.0, "log10_k": 12.5}
{"reaction": "C=C(C)CCN=O + O ⇌ CC(C)(O)CCN=O", "heat_of_reaction_kcal_per_mol": -13.1, "delta_g_kcal_per_mol": -1.8, "log10_k": 1.3}
{"reaction": "C=C(C)CCN=O + [H][H] ⇌ CC(C)CCN=O", "heat_of_reaction_kcal_per_mol": -28.7, "delta_g_kcal_per_mol": -19.8, "log10_k": 14.5}
{"reaction": "C=C(C)CCN=O + C ⇌ C=CCCN=O + CC", "heat_of_reaction_kcal_per_mol": 5.8, "delta_g_kcal_per_mol": 5.0, "log10_k": -3.7}
{"reaction": "C=C(C)CCN=O + Cl ⇌ CC(C)(Cl)CCN=O", "heat_of_reaction_kcal_per_mol": -17.7, "delta_g_kcal_per_mol": -6.2, "log10_k": 4.6}
{"reaction": "C=C(C)CCN=O + O ⇌ CC(CO)CCN=O", "heat_of_reaction_kcal_per_mol": -6.9, "delta_g_kcal_per_mol": 4.5, "log10_k": -3.3}
{"reaction": "C#CC1CCNC(=O)C1 + [H][H] ⇌ C=CC1CCNC(=O)C1", "heat_of_reaction_kcal_per_mol": -40.8, "delta_g_kcal_per_mol": -31.4, "log10_k": 23.0}
{"reaction": "C#CC1CCNC(=O)C1 + ClCl ⇌ C#CC1CCNC(=O)C1Cl + Cl", "heat_of_reaction_kcal_per_mol": -26.7, "delta_g_kcal_per_mol": -26.1, "log10_k": 19.1}
{"reaction": "C#CC1CCNC(=O)C1 + C ⇌ C#C + CC1CCNC(=O)C1", "heat_of_reaction_kcal_per_mol": 5.6, "delta_g_kcal_per_mol": 5.6, "log10_k": -4.1}
{"reaction": "C#CC1CCNC(=O)C1 + ClCl ⇌ C#CC1CC(=O)NC(Cl)C1 + Cl", "heat_of_reaction_kcal_per_mol": -30.8, "delta_g_kcal_per_mol": -30.4, "log10_k": 22.3}
{"reaction": "C[Si](C)(C)CP + ClCl ⇌ C[Si](C)(C)C(P)Cl + Cl", "heat_of_reaction_kcal_per_mol": -27.3, "delta_g_kcal_per_mol": -26.3, "log10_k": 19.3}
{"reaction": "C[Si](C)(C)CP + ClCl ⇌ C[Si](C)(CP)CCl + Cl", "heat_of_reaction_kcal_per_mol": -25.9, "delta_g_kcal_per_mol": -25.3, "log10_k": 18.5}
{"reaction": "CC(N=[N+]=[N-])S(C)(=O)=O + ClCl ⇌ CC(N=[N+]=[N-])S(=O)(=O)CCl + Cl", "heat_of_reaction_kcal_per_mol": -22.7, "delta_g_kcal_per_mol": -21.9, "log10_k": 16.1}
{"reaction": "CC(N=[N+]=[N-])S(C)(=O)=O + ClCl ⇌ CC(Cl)(N=[N+]=[N-])S(C)(=O)=O + Cl", "heat_of_reaction_kcal_per_mol": -25.9, "delta_g_kcal_per_mol": -25.0, "log10_k": 18.4}
{"reaction": "CC(N=[N+]=[N-])S(C)(=O)=O + C ⇌ CC + CS(=O)(=O)CN=[N+]=[N-]", "heat_of_reaction_kcal_per_mol": 7.0, "delta_g_kcal_per_mol": 6.0, "log10_k": -4.4}
{"reaction": "CC(N=[N+]=[N-])S(C)(=O)=O + C#C ⇌ CC(n1ccnn1)S(C)(=O)=O", "heat_of_reaction_kcal_per_mol": -65.4, "delta_g_kcal_per_mol": -52.8, "log10_k": 38.7}
{"reaction": "CC(N=[N+]=[N-])S(C)(=O)=O + [H][H] ⇌ CC(N)S(C)(=O)=O + N#N", "heat_of_reaction_kcal_per_mol": -79.4, "delta_g_kcal_per_mol": -81.3, "log10_k": 59.6}
{"reaction": "CCC1=NNCC1 + ClCl ⇌ CC(Cl)C1=NNCC1 + Cl", "heat_of_reaction_kcal_per_mol": -30.5, "delta_g_kcal_per_mol": -29.9, "log10_k": 21.9}
{"reaction": "CCC1=NNCC1 + C ⇌ CC + CC1=NNCC1", "heat_of_reaction_kcal_per_mol": 2.4, "delta_g_kcal_per_mol": 1.6, "log10_k": -1.2}
{"reaction": "CCC1=NNCC1 + ClCl ⇌ ClCCC1=NNCC1 + Cl", "heat_of_reaction_kcal_per_mol": -28.8, "delta_g_kcal_per_mol": -28.5, "log10_k": 20.9}
{"reaction": "CCC1=NNCC1 + [H][H] ⇌ CCC1CCNN1", "heat_of_reaction_kcal_per_mol": -10.9, "delta_g_kcal_per_mol": -2.5, "log10_k": 1.8}